Geometry, calculated (isolated molecules, Å, at the energy minimum)

23
C7H14O2
C -0.4476 -0.5646 1.1114
C 0.2167 0.0747 -0.1026
H 0.1301 -1.8647 -1.0966
C 0.5221 -1.4922 1.8355
C 0.7110 -0.9401 -1.1389
O 0.5053 -0.3583 -2.4345
H -0.6364 1.1343 -3.1471
H -1.6855 0.5102 -1.0478
H 1.0628 0.6764 0.2387
C 0.0049 0.9453 -2.2856
H 0.8806 -2.2911 1.1864
H 0.0471 -1.9526 2.7017
H -0.8031 1.9755 -0.5648
H -1.7217 1.1342 1.5905
H -1.2926 -1.1609 0.7482
O 1.0450 1.8967 -2.2310
H 1.3897 -0.9313 2.1885
H -1.4423 0.0346 2.9399
H -0.1639 1.1316 2.4184
C -0.9792 0.4957 2.0676
H 1.7653 -1.1850 -1.0197
H 1.5892 1.7676 -3.0110
C -0.6976 0.9643 -0.9473

Structure: CC(C)[C@H]1CO[C@H](O)C1

22
C7H12O3
H -1.3082 1.8335 -1.0856
H 1.7559 -0.3417 1.2377
H -0.3280 1.2015 3.3268
H 0.9170 0.7789 -0.8220
H -1.2973 -0.6454 0.7064
H -3.1254 0.6829 -2.3165
O -2.3784 -1.0606 -1.6651
H 0.9435 -1.8216 0.7731
H 2.3694 -1.9541 -1.2894
C -0.8225 0.2527 0.3138
H 0.1445 -0.7247 -1.3246
C 1.4383 -0.9328 0.3753
C 2.6587 -1.3391 -0.4373
H -2.6070 1.4658 0.0121
O -0.0018 2.2622 1.3530
C -1.8056 1.0049 -0.5752
C 0.4434 -0.1363 -0.4566
C -2.4820 0.1402 -1.6014
O -0.6197 0.5591 2.6664
H 3.3646 -1.9094 0.1642
H 3.1781 -0.4609 -0.8213
C -0.4376 1.1448 1.4664

Structure: CCC[C@H](CC=O)C(=O)O